Conformers, computed (gas phase, atoms numbered as in the SMILES, hydrogens last, from a machine-learned potential, ±0.1 kcal/mol)

CC(C)(C)c1ccc(Cl)cn1:

conformer: shape; relative energy (kcal/mol)
1: C1-C2-C5-C6 120°; 0.00
2: C1-C2-C5-C6 180°; 0.87

CC(C)(C)c1ccc(F)cn1:

1: C1-C2-C5-C6 0°; 0.00
2: C1-C2-C5-C6 -180°; 0.86